Geometry (computed, isolated molecules, Å, at the energy minimum):

44
C16H20F3N3S2
C 0.3038 1.5953 -0.9816
F 5.3482 -4.0098 -1.0644
F 4.2863 -5.8768 -1.1042
H 0.7370 2.3542 0.9918
C 0.7475 -2.6473 -0.6487
H -3.0317 -0.1344 1.8308
H 0.5210 4.3734 -1.2842
F 4.7404 -4.9396 0.7827
C 3.0620 -3.9575 -0.5246
N 1.1979 -2.9570 0.5640
C -1.1605 1.2223 -0.7459
H -1.8062 2.0339 -1.0684
H -0.7449 -1.6855 -1.6587
H -0.7883 -0.5036 2.2367
H 1.0989 -2.7353 -2.7991
S -1.5678 3.6811 1.7412
H 0.4022 1.9390 -2.0154
C -1.1070 4.2953 0.1055
C 4.3651 -4.6987 -0.4801
C 1.4767 -2.9965 -1.8173
H 0.9590 4.7359 0.3746
H -2.2069 1.6641 2.5643
H 0.4111 -0.2688 0.9661
C 2.3618 -3.6227 0.6128
C 0.8912 2.6480 -0.0495
H 0.9119 0.6905 -0.9101
S -2.9480 -1.2800 -0.1857
C -3.5121 1.6485 0.8432
C -1.5136 0.8102 0.6914
C -0.6555 -0.3479 1.1653
H -1.3026 5.3666 0.1566
H -3.6156 2.1201 -0.1300
H 2.7315 -3.8815 1.5941
H 1.9718 2.6740 -0.2029
C 0.3631 4.0645 -0.2463
C -2.9253 0.2274 0.8061
H -1.4079 0.3927 -1.4088
C -1.2106 -1.6035 0.4041
H -4.4091 1.8038 1.4342
H -1.7903 3.8949 -0.6387
N 2.6157 -3.6400 -1.7538
H -1.2252 -2.4530 1.0821
N -0.4328 -1.9880 -0.7533
C -2.1423 1.9916 1.5239

Structure: FC(F)(F)c1cnc(N[C@H]2C[C@]34CCCCCS[C@H]3C[C@H]4S2)cn1